# Conformers, computed (gas phase, atoms numbered as in the SMILES, hydrogens last, ±0.4 kJ/mol)

## CC(=O)N(c1nnc[nH]1)[C@H](C)[C@@H]1CCCCN1/C=N\O

conformer: shape, ΔE (kJ/mol)
- 1: C1-C2-N4-C5 -172°; C2-N4-C5-N6 172°; C2-N4-C10-C11 -104°; N4-C10-C12-C13 -42°; C16-N17-C18-N19 -11°; hydrogen bond N9-H···O3 1.92 Å, 0.0
- 2: C1-C2-N4-C5 -5°; C2-N4-C5-N6 -81°; C2-N4-C10-C11 -133°; N4-C10-C12-C13 -62°; C16-N17-C18-N19 -16°, 12.2
- 3: C1-C2-N4-C5 179°; C2-N4-C5-N6 -173°; C2-N4-C10-C11 -116°; N4-C10-C12-C13 -23°; C16-N17-C18-N19 -122°; hydrogen bond N9-H···O3 1.93 Å, 15.9
- 4: C1-C2-N4-C5 -178°; C2-N4-C5-N6 -179°; C2-N4-C10-C11 -109°; N4-C10-C12-C13 -40°; C16-N17-C18-N19 -74°; hydrogen bond N9-H···O3 1.92 Å, 25.7
- 5: C1-C2-N4-C5 -176°; C2-N4-C5-N6 174°; C2-N4-C10-C11 -109°; N4-C10-C12-C13 -53°; C16-N17-C18-N19 151°; hydrogen bond N9-H···O3 1.91 Å, 27.0

## CC(=O)N[C@H](CO)[C@@H]1C[C@H]1Oc1cccc(NC(F)(F)F)c1NO

- 1: C1-C2-N4-C5 170°; C2-N4-C5-C6 -143°; N4-C5-C6-O7 54°; C5-C6-O7-H32 65°; N4-C5-C8-C9 30°; hydrogen bond N17-H···O24 1.89 Å; hydrogen bond O24-H···O3 1.74 Å, 0.0
- 2: C1-C2-N4-C5 -179°; C2-N4-C5-C6 -144°; N4-C5-C6-O7 -57°; C5-C6-O7-H32 179°; N4-C5-C8-C9 -77°, 4.7
- 3: C1-C2-N4-C5 -174°; C2-N4-C5-C6 -155°; N4-C5-C6-O7 -59°; C5-C6-O7-H32 170°; N4-C5-C8-C9 142°, 11.8
- 4: C1-C2-N4-C5 170°; C2-N4-C5-C6 -86°; N4-C5-C6-O7 50°; C5-C6-O7-H32 39°; N4-C5-C8-C9 36°, 12.7
- 5: C1-C2-N4-C5 -179°; C2-N4-C5-C6 -152°; N4-C5-C6-O7 -62°; C5-C6-O7-H32 -82°; N4-C5-C8-C9 -88°, 13.9

## CC(=O)N[C@H](CO)[C@@H]1C[C@@H]1Oc1cccc(NC(F)(F)F)c1NO

- 1: C1-C2-N4-C5 -177°; C2-N4-C5-C6 -121°; N4-C5-C6-O7 -60°; C5-C6-O7-H32 176°; N4-C5-C8-C9 -10°; hydrogen bond N17-H···O24 1.95 Å; hydrogen bond O24-H···O3 1.82 Å, 0.0
- 2: C1-C2-N4-C5 172°; C2-N4-C5-C6 -171°; N4-C5-C6-O7 50°; C5-C6-O7-H32 67°; N4-C5-C8-C9 131°; hydrogen bond N17-H···O24 2.09 Å, 28.6
- 3: C1-C2-N4-C5 -178°; C2-N4-C5-C6 -84°; N4-C5-C6-O7 53°; C5-C6-O7-H32 21°; N4-C5-C8-C9 -79°; hydrogen bond O7-H···O3 1.99 Å; hydrogen bond N17-H···O24 2.02 Å, 32.7
- 4: C1-C2-N4-C5 17°; C2-N4-C5-C6 -126°; N4-C5-C6-O7 59°; C5-C6-O7-H32 -55°; N4-C5-C8-C9 -56°, 39.4
- 5: C1-C2-N4-C5 -175°; C2-N4-C5-C6 -59°; N4-C5-C6-O7 90°; C5-C6-O7-H32 -54°; N4-C5-C8-C9 -69°; hydrogen bond O7-H···O3 1.83 Å; hydrogen bond N17-H···O24 1.85 Å, 39.9

## C[S@](=O)[C@H]1CC[C@H](c2ccccc2)C1

- 1: C1-S2-C4-C5 63°; C6-C7-C8-C9 -6°, 0.0
- 2: C1-S2-C4-C5 64°; C6-C7-C8-C9 171°, 1.6
- 3: C1-S2-C4-C5 174°; C6-C7-C8-C9 -96°, 2.4
- 4: C1-S2-C4-C5 170°; C6-C7-C8-C9 -63°, 2.5
- 5: C1-S2-C4-C5 169°; C6-C7-C8-C9 7°, 5.6

## C[S@](=O)[C@H]1CC[C@@H](c2ccccc2)C1

- 1: C1-S2-C4-C5 69°; C6-C7-C8-C9 -121°, 0.0
- 2: C1-S2-C4-C5 173°; C6-C7-C8-C9 -124°, 0.3
- 3: C1-S2-C4-C5 174°; C6-C7-C8-C9 -5°, 4.1

## C[S@](=O)[C@@H]1CC[C@@H](c2ccccc2)C1

- 1: C1-S2-C4-C5 -173°; C6-C7-C8-C9 54°, 0.0
- 2: C1-S2-C4-C5 -179°; C6-C7-C8-C9 -79°, 0.5
- 3: C1-S2-C4-C5 -71°; C6-C7-C8-C9 57°, 0.8
- 4: C1-S2-C4-C5 -73°; C6-C7-C8-C9 143°, 4.1
- 5: C1-S2-C4-C5 -173°; C6-C7-C8-C9 -37°, 4.4